# Enthalpies of isomers (computed, isolated molecules, 298.15 K)

## C10H9F3O2 (±3 kJ/mol)

isomer	relative enthalpy (kJ/mol)
CC(=O)OCc1ccc(C(F)(F)F)cc1	0
COc1ccc([C@@H]2O[C@H]2C(F)(F)F)cc1	188
C=C(CO/C=C/C(F)(F)F)c1ccco1	235

## C12H10N2 (±1 kJ/mol)

isomer	relative enthalpy (kJ/mol)
CC#CC/N=C\c1ccc(C#N)cc1	21
CC#CC/N=C/c1ccc(C#N)cc1	0

## C12H13N7O (±1.3 kJ/mol)

isomer	relative enthalpy (kJ/mol)
C(=N/OCC[C@@H]1C[C@H]2c3nncnc3[C@@H]12)/n1cncn1	1
C(=N/OCC[C@@H]1C[C@@H]2c3nncnc3[C@H]12)/n1cncn1	0

## C9H12O4 (±1 kJ/mol)

isomer	relative enthalpy (kJ/mol)
O=C(O)C[C@@H](O)/C=C\C(=O)C1CC1	5
O=C(O)C[C@@H](O)/C=C/C(=O)C1CC1	0